Vibrations, calculated (isolated molecules, harmonic)

C[C@H](C=O)c1nnc([C@@H](C)C[C@H](Cl)Br)nc1S(C)(=O)=O, C11H15BrClN3O3S

Frequencies (harmonic, cm-1): 12, 18, 38, 51, 64, 79, 100, 105, 121, 131, 142, 170, 196, 208, 209, 234, 245, 246, 254, 273, 281, 307, 320, 340, 371, 397, 430, 459, 489, 498, 514, 541, 584, 607, 643, 692, 701, 742, 782, 792, 838, 885, 910, 917, 932, 955, 983, 988, 1022, 1030, 1057, 1099, 1104, 1110, 1120, 1145, 1162, 1191, 1197, 1243, 1252, 1287, 1295, 1319, 1332, 1349, 1367, 1375, 1383, 1389, 1408, 1416, 1423, 1446, 1453, 1469, 1472, 1498, 1504, 1508, 1513, 1533, 1575, 1772, 2961, 3037, 3048, 3055, 3059, 3069, 3083, 3102, 3118, 3133, 3135, 3152, 3163, 3167, 3182
Zero-point energy: 164.5 kcal/mol
Entropy at 298.15 K (vibrations below 60 cm^-1 counted as 60): 645.6 J/(mol K)
Rotational constants (GHz): 0.381, 0.142, 0.126

C[P@@H]c1ccc(N)cc1, C7H10NP

Frequencies (harmonic, cm-1): 41, 87, 176, 182, 246, 298, 332, 371, 396, 411, 513, 609, 646, 648, 695, 724, 726, 828, 833, 843, 875, 908, 959, 978, 1030, 1034, 1090, 1132, 1144, 1202, 1307, 1313, 1322, 1353, 1454, 1472, 1478, 1541, 1619, 1648, 1669, 2392, 3039, 3129, 3132, 3164, 3169, 3181, 3186, 3568, 3672
Zero-point energy: 96.9 kcal/mol
Entropy at 298.15 K (vibrations below 60 cm^-1 counted as 60): 396.6 J/(mol K)
Rotational constants (GHz): 3.870, 0.731, 0.666

CC(=O)N(C=O)C(=O)O, C4H5NO4

Frequencies (harmonic, cm-1): 32, 87, 122, 242, 255, 301, 334, 406, 466, 480, 595, 626, 720, 784, 786, 914, 964, 1053, 1070, 1091, 1185, 1246, 1308, 1413, 1437, 1458, 1481, 1514, 1726, 1800, 1868, 3077, 3126, 3158, 3182, 3230
Zero-point energy: 62.2 kcal/mol
Entropy at 298.15 K (vibrations below 60 cm^-1 counted as 60): 382.4 J/(mol K)
Rotational constants (GHz): 2.308, 1.658, 0.970

COCNS(=O)(=O)CC(C)=O, C5H11NO4S

Frequencies (harmonic, cm-1): 27, 48, 76, 95, 123, 149, 172, 212, 237, 272, 297, 336, 375, 383, 477, 488, 526, 593, 608, 669, 775, 820, 833, 907, 993, 1006, 1039, 1101, 1136, 1143, 1167, 1191, 1201, 1229, 1239, 1292, 1300, 1396, 1404, 1428, 1447, 1472, 1477, 1484, 1494, 1503, 1513, 1526, 1771, 3005, 3029, 3042, 3064, 3083, 3091, 3114, 3152, 3158, 3170, 3535
Zero-point energy: 109.9 kcal/mol
Entropy at 298.15 K (vibrations below 60 cm^-1 counted as 60): 467.9 J/(mol K)
Rotational constants (GHz): 1.408, 0.728, 0.577